Calculated reaction enthalpies from bond strengths (isolated molecules, 298.15 K, bond dissociation enthalpies in kJ/mol, ±2 kJ/mol)

CCCC=C=CC(C)=O + hydrogen chloride (Cl) -> CC(=O)C=C=CCC(C)Cl + hydrogen ([H][H])
Broken: C-H in CCCC=C=CC(C)=O 413.4, Cl-H in hydrogen chloride (Cl) 431.1
Formed: C-Cl in CC(=O)C=C=CCC(C)Cl 356.6, H-H in hydrogen ([H][H]) 435.4
ΔH = 844.5 - 792.0 = 52.5 kJ/mol

N#CCCC(N)=NO + hydrogen bromide (Br) -> N#CCBr + CC(N)=NO
Broken: C-C in N#CCCC(N)=NO 308.9, Br-H in hydrogen bromide (Br) 364.7
Formed: C-Br in N#CCBr 242.7, C-H in CC(N)=NO 387.4
ΔH = 673.6 - 630.1 = 43.5 kJ/mol